Electron affinities of radicals (computed, gas phase, 298.15 K, ±0.5 kcal/mol)

radical: anion, electron affinity (kcal/mol)
[NH]C(=S)NCl: [NH-]C(=S)NCl, 75.4
[NH]C(=O)c1ccco1: [NH-]C(=O)c1ccco1, 69.7
CC1C[C](N)C(=O)O1: CC1C[C-](N)C(=O)O1, 25.7
CC1CC([NH])C(=O)O1: CC1CC([NH-])C(=O)O1, 34.3
O=C1[CH]C(F)CN1S: O=C1[CH-]C(F)CN1S, 57.6
O=C1CC(F)CN1[S]: O=C1CC(F)CN1[S-], 51.8
CO[CH]C(=O)SC: CO[CH-]C(=O)SC, 39.1
[CH2]C(=O)OCC=NCS: [CH2-]C(=O)OCC=NCS, 48.1
CC(=O)OCC=NC[S]: CC(=O)OCC=NC[S-], 53.8
[NH]CC1CCCCC1N: [NH-]CC1CCCCC1N, 24.7
[NH]C1CCCCC1CN: [NH-]C1CCCCC1CN, 25.8
N#C[CH]PCCl: N#C[CH-]PCCl, 57.6
[C]#CCC(N)CCN: [C-]#CCC(N)CCN, 72.2
C#CCC([NH])CCN: C#CCC([NH-])CCN, 32.5
C#CCC(N)CC[NH]: C#CCC(N)CC[NH-], 27.4
[NH]C(=O)C1CNC(=O)C1: [NH-]C(=O)C1CNC(=O)C1, 76.2
NC(=O)[C]1CNC(=O)C1: NC(=O)[C-]1CNC(=O)C1, 41.0
NC(=O)C1C[N]C(=O)C1: NC(=O)C1C[N-]C(=O)C1, 71.3
NC(=O)C1[CH]C(=O)NC1: NC(=O)C1[CH-]C(=O)NC1, 46.5
NC1COC([S])C1: NC1COC([S-])C1, 55.7